Geometry and vibrations (calculated, isolated molecules, Å, at the energy minimum)

CS(=O)(=O)[C@@H](COC(F)(F)F)CC(=O)Nc1ccoc1, C10H12F3NO5S:

32
C10H12F3NO5S
H 3.29 1.63 -1.12
O 3.37 -0.69 -2.70
C -3.44 -1.49 1.33
N -2.05 0.32 0.32
C -0.05 0.33 -1.05
C -1.10 -0.45 -0.27
O -1.10 -1.67 -0.19
H -0.49 0.63 -2.00
H 3.35 2.13 -2.84
O 2.25 0.26 0.65
O 1.36 0.35 -3.75
S 2.20 0.15 -2.61
H 0.22 1.22 -0.50
H -4.23 1.69 1.64
F 1.87 -0.57 2.68
H -2.98 -2.42 1.09
F 3.85 -0.68 1.88
O -4.58 -1.52 2.08
C -4.15 0.62 1.66
C 2.74 0.05 1.88
C -4.99 -0.25 2.26
H 1.85 2.38 -1.90
H 2.85 -1.46 -0.36
C 2.72 1.74 -2.04
H 1.31 -1.59 0.53
C 1.93 -0.95 -0.08
C -3.13 -0.19 1.05
F 3.02 1.23 2.41
H 0.83 -1.47 -1.80
H -1.99 1.31 0.22
C 1.16 -0.54 -1.32
H -5.89 -0.11 2.83

Frequencies (harmonic, cm-1): 9, 16, 25, 38, 50, 71, 80, 98, 108, 138, 179, 196, 209, 221, 236, 273, 313, 339, 340, 359, 415, 441, 453, 459, 481, 505, 557, 600, 610, 623, 627, 648, 651, 713, 724, 731, 776, 792, 826, 853, 886, 890, 919, 969, 974, 980, 999, 1010, 1046, 1059, 1093, 1106, 1154, 1159, 1206, 1208, 1220, 1236, 1247, 1260, 1275, 1294, 1306, 1315, 1352, 1358, 1374, 1394, 1423, 1433, 1458, 1466, 1477, 1526, 1536, 1592, 1656, 1746, 3055, 3068, 3068, 3086, 3108, 3149, 3168, 3192, 3255, 3293, 3334, 3651
Zero-point energy: 6.312 eV
Entropy at 298.15 K (vibrations below 60 cm^-1 counted as 60): 609.8 J/(mol K)
Rotational constants (GHz): 0.409, 0.173, 0.136

SCSSCc1ccco1, C6H8OS3:

18
C6H8OS3
H 0.99 1.89 -1.82
C -1.20 0.50 -0.81
C 0.01 0.10 -1.29
H 1.70 -0.73 2.37
H -1.10 0.93 2.64
H -2.94 -0.77 -0.15
C 0.91 -0.10 1.98
H 1.69 0.43 -2.56
C -1.11 -1.72 -0.85
H -1.23 -2.79 -0.82
C 1.23 0.84 -1.65
S -0.14 0.34 3.37
H -1.51 1.52 -0.68
C -1.94 -0.69 -0.53
H 0.34 -0.63 1.22
S 2.56 0.73 -0.39
O 0.08 -1.26 -1.31
S 1.63 1.42 1.28

Frequencies (harmonic, cm-1): 29, 51, 79, 99, 154, 169, 202, 240, 268, 328, 364, 530, 609, 622, 704, 714, 721, 751, 754, 787, 822, 870, 881, 901, 956, 977, 1030, 1098, 1146, 1158, 1186, 1224, 1235, 1272, 1292, 1426, 1448, 1453, 1543, 1636, 2700, 3066, 3088, 3138, 3163, 3260, 3270, 3293
Zero-point energy: 3.515 eV
Entropy at 298.15 K (vibrations below 60 cm^-1 counted as 60): 445.4 J/(mol K)
Rotational constants (GHz): 0.997, 0.762, 0.495

C#C[C@@H](OCC)c1c[nH]c(C)n1, C9H12N2O:

24
C9H12N2O
C -0.64 0.35 -0.56
H -3.95 -0.97 2.21
N -0.37 -0.85 -2.36
C -1.06 0.91 0.77
C -2.21 0.17 1.32
C 0.45 0.24 -2.40
N 0.30 0.99 -1.33
H 1.08 -0.67 1.07
H -1.35 1.95 0.62
H 0.85 0.52 -4.49
C 1.67 -0.01 3.04
C -1.07 -0.79 -1.18
H 2.18 -0.94 3.29
H 2.40 0.71 2.69
C -3.13 -0.44 1.79
H -1.80 -1.53 -0.90
H -0.13 -0.98 2.33
O 0.01 0.98 1.70
H 1.82 1.50 -3.38
H 1.21 0.38 3.94
C 0.63 -0.26 1.98
H 2.17 -0.22 -3.58
C 1.38 0.52 -3.53
H -0.45 -1.56 -3.06

Frequencies (harmonic, cm-1): 37, 53, 58, 74, 107, 120, 190, 217, 252, 277, 290, 353, 375, 436, 478, 522, 638, 643, 662, 667, 692, 706, 768, 826, 842, 878, 959, 974, 1011, 1042, 1055, 1068, 1109, 1135, 1149, 1191, 1244, 1256, 1308, 1343, 1367, 1388, 1402, 1420, 1434, 1449, 1492, 1495, 1510, 1512, 1532, 1589, 1613, 2168, 3007, 3046, 3046, 3048, 3077, 3109, 3128, 3136, 3161, 3285, 3462, 3674
Zero-point energy: 5.366 eV
Entropy at 298.15 K (vibrations below 60 cm^-1 counted as 60): 473.8 J/(mol K)
Rotational constants (GHz): 1.386, 0.631, 0.493

CC(=O)C[C@@H](CO)N(C)C, C7H15NO2:

25
C7H15NO2
H 0.97 3.54 -0.64
N -0.91 -1.33 0.36
H -2.55 -2.43 -0.30
O 1.61 -1.95 1.25
C 1.01 1.52 -1.33
H 2.27 -0.22 0.42
H -0.28 1.51 0.40
C -1.81 -1.75 -0.70
H 0.56 -1.04 -1.05
C -1.65 -0.69 1.43
H -1.01 0.94 -1.11
H -2.37 -1.40 1.84
C 1.36 -0.62 0.87
C 0.22 -0.54 -0.14
H -2.21 0.19 1.10
H 0.74 -2.38 1.21
C 1.70 2.74 -0.79
C -0.11 0.91 -0.50
H 2.48 3.06 -1.46
H 2.11 2.51 0.20
H -1.24 -2.27 -1.47
H 1.12 0.00 1.75
H -0.98 -0.40 2.24
H -2.34 -0.91 -1.17
O 1.32 1.02 -2.39

Frequencies (harmonic, cm-1): 25, 54, 80, 110, 162, 165, 204, 242, 250, 261, 306, 375, 414, 436, 487, 528, 553, 561, 612, 782, 823, 877, 965, 981, 1011, 1068, 1076, 1084, 1104, 1123, 1134, 1182, 1193, 1219, 1240, 1271, 1306, 1324, 1352, 1368, 1396, 1420, 1446, 1458, 1470, 1476, 1483, 1484, 1493, 1507, 1512, 1524, 1530, 1771, 2960, 2970, 2979, 3037, 3044, 3067, 3077, 3079, 3084, 3100, 3106, 3129, 3130, 3164, 3709
Zero-point energy: 6.008 eV
Entropy at 298.15 K (vibrations below 60 cm^-1 counted as 60): 451.8 J/(mol K)
Rotational constants (GHz): 1.760, 0.835, 0.722

CC(=O)O/C=C\[C@@H]1C[C@@H]1CCO, C9H14O3:

26
C9H14O3
C 0.68 -0.62 -1.89
O 0.02 3.39 2.86
O 1.18 -2.64 -3.56
H -2.37 1.58 0.62
C 0.80 2.23 3.07
H 0.39 1.64 3.89
C 0.92 1.37 1.82
C -0.41 0.82 1.40
C 0.41 0.35 -1.02
H -1.30 -0.56 -0.08
C -1.30 1.59 0.46
H 1.46 -0.58 -2.64
C 0.28 -2.75 -2.77
C -0.65 0.30 -0.01
H -0.83 3.11 2.51
H -0.90 2.50 0.05
H 1.36 1.98 1.03
H -0.65 -4.25 -1.58
H -0.28 -4.73 -3.26
H 1.02 1.24 -1.09
H -0.92 0.25 2.17
C -0.62 -3.93 -2.62
H 1.78 2.59 3.38
H -1.64 -3.64 -2.90
O -0.06 -1.78 -1.87
H 1.62 0.55 2.03

Frequencies (harmonic, cm-1): 20, 33, 50, 70, 85, 112, 136, 171, 232, 260, 270, 336, 375, 393, 436, 501, 586, 607, 620, 667, 774, 787, 830, 851, 878, 944, 945, 951, 964, 994, 1014, 1064, 1070, 1071, 1085, 1104, 1143, 1164, 1196, 1221, 1244, 1264, 1266, 1272, 1340, 1355, 1383, 1409, 1430, 1432, 1449, 1480, 1481, 1487, 1501, 1520, 1724, 1817, 3002, 3035, 3066, 3089, 3105, 3134, 3140, 3142, 3184, 3188, 3196, 3228, 3249, 3832
Zero-point energy: 5.980 eV
Entropy at 298.15 K (vibrations below 60 cm^-1 counted as 60): 488.0 J/(mol K)
Rotational constants (GHz): 2.881, 0.300, 0.293